# Computed electron affinities of radicals (isolated molecules, 298.15 K, ±0.03 eV)

radical: anion | electron affinity (eV)
- NC(=O)[C]1CCC(CO)C(C2CC2)C1: NC(=O)[C-]1CCC(CO)C(C2CC2)C1 | 1.447
- C[CH]C(=O)F: C[CH-]C(=O)F | 1.935
- NC(=O)C1CCC(C[O])C(C2CC2)C1: NC(=O)C1CCC(C[O-])C(C2CC2)C1 | 2.148
- C#Cc1ccc(OC([CH2])=O)o1: C#Cc1ccc(OC([CH2-])=O)o1 | 2.476
- [NH]C(=O)C1CCC(CO)C(C2CC2)C1: [NH-]C(=O)C1CCC(CO)C(C2CC2)C1 | 3.026
- [C]#Cc1ccc(OC(C)=O)o1: [C-]#Cc1ccc(OC(C)=O)o1 | 3.101
- [NH]C(=O)C=CC(=O)OCc1ccc(Cl)cc1: [NH-]C(=O)C=CC(=O)OCc1ccc(Cl)cc1 | 3.367
- CC(C)C1=Nc2ccc(C(F)(F)F)cc2[N]1: CC(C)c1nc2ccc(C(F)(F)F)cc2[n-]1 | 3.550
- CC([N]C(=O)Nc1conn1)C(c1ccn[nH]1)c1ncc[nH]1: CC([N-]C(=O)Nc1conn1)C(c1ccn[nH]1)c1ncc[nH]1 | 3.683
- CC(NC(=O)Nc1conn1)C(C1=NC=C[N]1)c1ccn[nH]1: CC(NC(=O)Nc1conn1)C(c1ncc[n-]1)c1ccn[nH]1 | 3.704
- CC(NC(=O)Nc1conn1)C(C1=CC=N[N]1)c1ncc[nH]1: CC(NC(=O)Nc1conn1)C(c1ccn[n-]1)c1ncc[nH]1 | 4.007